Calculated positions (Å) and forces (meV/Å, ±9), a distorted molecule. Atoms in the order of the SMILES, hydrogens last

CP(C)CC(=C=O)[C@@H]1CO1

Energy above the relaxed shape: 307 meV

atom	x (Å)	y (Å)	z (Å)	Fx (meV/Å)	Fy (meV/Å)	Fz (meV/Å)
C1	0.349	-1.406	1.960	-598	-1497	-1180
P2	-0.789	-1.303	0.489	-6	-1044	264
C3	-2.423	-1.308	1.341	444	-641	-5
C4	-0.659	0.470	0.165	-301	1236	506
C5	0.617	0.853	-0.531	-496	101	331
C6	1.573	1.492	0.095	2875	1919	1686
O7	2.463	2.084	0.657	-2646	-1773	-1615
C8	0.798	0.504	-1.940	819	-2056	-474
C9	1.659	1.292	-2.813	569	-663	-1090
O10	0.262	1.303	-2.959	-1330	925	-51
H11	0.051	-0.750	2.715	-390	1285	1206
H12	1.340	-1.192	1.618	661	179	-92
H13	0.340	-2.418	2.390	5	190	-312
H14	-3.243	-1.112	0.662	-71	146	-159
H15	-2.431	-0.633	2.174	-102	671	364
H16	-2.576	-2.295	1.771	-38	-198	-113
H17	-0.765	1.013	1.122	106	-110	-317
H18	-1.501	0.809	-0.453	93	-204	10
H19	0.704	-0.592	-2.174	84	1101	368
H20	2.132	0.810	-3.666	244	-2	345
H21	2.123	2.198	-2.486	79	436	326

Bond to hydrogen, length, relaxed length, force on H away from its neighbour:
C1–H11 1.044 1.092 1792
C1–H12 1.070 1.090 677
C1–H13 1.100 1.090 -297
C3–H14 1.083 1.089 180
C3–H15 1.072 1.091 706
C3–H16 1.087 1.089 140
C4–H17 1.105 1.092 -339
C4–H18 1.098 1.092 -140
C8–H19 1.125 1.084 -1157
C9–H20 1.088 1.082 -164
C9–H21 1.069 1.084 503